# Computed electron affinities of radicals (isolated molecules, 298.15 K, machine-learned potential, ±0.7 kcal/mol)

radical: anion | electron affinity (kcal/mol)
[CH2]C(=O)Nc1cc2cnncc2c(OC(F)(F)F)c1[N+](=O)[O-]: [CH2-]C(=O)Nc1cc2cnncc2c(OC(F)(F)F)c1[N+](=O)[O-] | 65.4
CC(=O)[N]c1cc2cnncc2c(OC(F)(F)F)c1[N+](=O)[O-]: CC(=O)[N-]c1cc2cnncc2c(OC(F)(F)F)c1[N+](=O)[O-] | 93.0
C=Cc1c(Cl)ncc(C(C)=O)c1[O]: C=Cc1c(Cl)ncc(C(C)=O)c1[O-] | 86.9
CN(C1=CC=N[N]1)c1cc2c(cn1)OCC2: CN(c1cc2c(cn1)OCC2)c1ccn[n-]1 | 58.6